Fish of single atoms of Mg and O, Mg8O7, computed

Start (Å):
Mg 6.13 -0.08 -0.08
Mg 4.31 0.93 0.00
Mg 2.25 1.91 -0.07
Mg 0.33 2.91 -0.04
Mg -1.33 1.87 0.01
O -3.02 0.43 -0.03
O -4.65 -0.86 -0.04
Mg -6.20 -2.23 0.00
O -6.20 -0.02 -0.06
O -6.24 2.18 0.00
O -4.70 0.96 0.07
Mg -1.42 -1.87 -0.03
O 0.37 -3.00 0.03
O 2.25 -2.05 -0.02
Mg 4.25 -0.98 0.09

Relaxed: Mg8O5 and O2
Energy released: 779 kcal/mol, ±2%

Heated to 2200 K, 1.5 ps at each temperature: Mg4O4, Mg3O, O2 (oxygen) and Mg

* * *

Snake of single atoms of S, S12

Start (Å):
S -0.03 0.01 -0.06
S 1.24 1.87 0.11
S 2.97 2.95 0.05
S 4.58 1.61 -0.03
S 5.82 -0.21 -0.06
S 7.07 -2.22 -0.02
S 8.80 -2.96 -0.02
S 10.34 -1.33 -0.03
S 11.59 0.60 0.01
S 12.94 2.40 0.01
S 14.81 2.60 0.05
S 16.08 0.97 -0.07

Relaxed: 3 S4
Energy released: 172 kcal/mol, ±2%

Relaxed positions (Å):
S 4.18 0.91 0.18
S 3.30 2.59 0.27
S 4.89 4.02 0.17
S 6.47 2.97 0.04
S 6.91 -1.30 -0.07
S 6.80 -3.20 -0.10
S 8.82 -3.87 -0.14
S 9.86 -2.27 -0.12
S 9.51 1.16 -0.11
S 10.48 2.80 -0.07
S 12.53 2.19 -0.05
S 12.47 0.29 -0.08

Heated to 2200 K, 1.5 ps at each temperature: 2 S4 and 2 S2

* * *

Table of single atoms of H, O and Si, Si8H6O7

Start (Å):
Si (-3.07, -1.99, -0.08); O (-1.56, -1.91, 0.00); Si (1.22, -1.96, -0.10); O (2.63, -2.03, 0.07); H (2.93, -0.85, 0.05); Si (2.97, 0.64, 0.00); O (2.94, 1.99, 0.05); H (1.49, 1.99, -0.05); Si (0.07, 2.03, 0.03); O (-1.27, 2.01, -0.06); H (-2.71, 1.98, 0.02); Si (-2.98, 0.90, -0.07); O (-2.99, -0.51, -0.07); H (-2.97, -1.90, -1.52); Si (-2.89, -1.97, -2.95); O (-2.96, 2.03, -1.44); H (-3.00, 2.00, -3.00); Si (2.97, -2.00, -1.46); O (3.09, -1.92, -3.10); H (3.00, 1.85, -1.48); Si (2.82, 1.92, -2.97)

Relaxed: Si8H6O7
Energy released: 4211 kJ/mol, ±2%

Relaxed positions (Å):
Si (-2.54, -1.06, 1.18); O (-1.16, -1.76, 0.57); Si (0.13, -1.19, -0.26); O (3.57, -2.24, -0.81); H (3.81, -2.45, 0.09); Si (1.67, 0.38, 0.56); O (2.00, 1.88, 1.15); H (1.59, 2.65, 0.77); Si (0.16, 0.88, -1.41); O (-0.89, 2.03, -0.86); H (-2.84, 2.97, 0.42); Si (-2.43, 1.80, -0.35); O (-2.44, 0.47, 0.60); H (-0.49, -2.16, -1.81); Si (-1.01, -0.93, -2.63); O (-3.46, 1.64, -1.58); H (-3.28, 0.93, -2.21); Si (2.42, -1.11, -1.02); O (2.43, -0.82, -2.64); H (1.39, 0.50, -4.58); Si (1.07, -0.14, -3.30)

* * *

Tree of single atoms of N, N12

Start (Å):
N 0.07 0.04 -0.09
N -0.07 1.33 0.07
N -0.08 2.69 0.03
N 0.00 4.13 -0.07
N 0.07 5.53 -0.03
N 0.04 6.82 -0.07
N -2.88 2.94 -0.00
N -1.53 2.48 0.11
N 1.40 2.45 -0.00
N 2.94 2.88 -0.03
N -1.97 5.28 0.06
N 1.83 5.35 -0.04

Relaxed: 5 N2 (nitrogen) and 2 N
Energy released: 3073 kJ/mol, ±2%